Heats of reaction (computed, isolated molecules, 298.15 K, from a machine-learned potential, ±0.6 kcal/mol)

{"reaction": "C#CCc1ccc(N)cc1 + methane (C) -> propyne (C#CC) + Cc1ccc(N)cc1", "delta_h_kcal_per_mol": 0.9, "delta_g_kcal_per_mol": -0.8}